Bond dissociation enthalpies, calculated (gas phase, 298.15 K, some bonds left out, machine-learned potential, ±0.02 eV):

CC(=O)Oc1csc(C)n1:

bond: radicals formed | bond dissociation enthalpy (eV)
C-C: [CH3] (methyl radical) + Cc1nc(O[C]=O)cs1 | 4.091
C-O: C[C]=O (acetyl radical) + Cc1nc([O])cs1 | 3.048
C-O: CC([O])=O + Cc1n[c]cs1 | 4.430
C-C: CC(=O)Oc1cs[c]n1 + [CH3] (methyl radical) | 4.567
C-H: [CH2]C(=O)Oc1csc(C)n1 + [H] (hydrogen atom) | 4.254
C-H: CC(=O)Oc1[c]sc(C)n1 + [H] (hydrogen atom) | 5.145
C-H: [CH2]c1nc(OC(C)=O)cs1 + [H] (hydrogen atom) | 3.837

CC(=O)Oc1csc(C2CC2)n1:

C-C: [CH3] (methyl radical) + O=[C]Oc1csc(C2CC2)n1 | 4.140
C-O: C[C]=O (acetyl radical) + [O]c1csc(C2CC2)n1 | 3.023
C-O: CC([O])=O + [c]1csc(C2CC2)n1 | 4.429
C-C: CC(=O)Oc1cs[c]n1 + [CH]1CC1 | 5.019
C-H: [CH2]C(=O)Oc1csc(C2CC2)n1 + [H] (hydrogen atom) | 4.253
C-H: CC(=O)Oc1[c]sc(C2CC2)n1 + [H] (hydrogen atom) | 5.152
C-H: CC(=O)Oc1csc([C]2CC2)n1 + [H] (hydrogen atom) | 4.262
C-H: CC(=O)Oc1csc(C2[CH]C2)n1 + [H] (hydrogen atom) | 4.725

CC(=O)Oc1csc(Cl)n1:

C-O: C[C]=O (acetyl radical) + [O]c1csc(Cl)n1 | 3.080
C-O: CC([O])=O + Clc1n[c]cs1 | 4.435
C-Cl: CC(=O)Oc1cs[c]n1 + [Cl] (chlorine atom) | 4.057
C-H: [CH2]C(=O)Oc1csc(Cl)n1 + [H] (hydrogen atom) | 4.258
C-H: CC(=O)Oc1[c]sc(Cl)n1 + [H] (hydrogen atom) | 5.140

CC(=O)Oc1csc(F)n1:

C-O: C[C]=O (acetyl radical) + [O]c1csc(F)n1 | 3.032
C-O: CC([O])=O + Fc1n[c]cs1 | 4.443
C-F: CC(=O)Oc1cs[c]n1 + [F] (fluorine atom) | 5.354
C-H: [CH2]C(=O)Oc1csc(F)n1 + [H] (hydrogen atom) | 4.258
C-H: CC(=O)Oc1[c]sc(F)n1 + [H] (hydrogen atom) | 5.153

CC(=O)Oc1csc(S)n1:

C-C: [CH3] (methyl radical) + O=[C]Oc1csc(S)n1 | 4.111
C-O: C[C]=O (acetyl radical) + [O]c1csc(S)n1 | 3.006
C-O: CC([O])=O + Sc1n[c]cs1 | 4.430
C-S: CC(=O)Oc1cs[c]n1 + [SH] (sulfanyl radical) | 3.788
C-H: [CH2]C(=O)Oc1csc(S)n1 + [H] (hydrogen atom) | 4.256
C-H: CC(=O)Oc1[c]sc(S)n1 + [H] (hydrogen atom) | 5.154
S-H: CC(=O)Oc1csc([S])n1 + [H] (hydrogen atom) | 3.405

CC(=O)Oc1nc(C#N)cs1:

C-C: [CH3] (methyl radical) + N#Cc1csc(O[C]=O)n1 | 4.135
C-O: C[C]=O (acetyl radical) + N#Cc1csc([O])n1 | 2.936
C-O: CC([O])=O + N#Cc1cs[c]n1 | 4.256
C-C: CC(=O)Oc1n[c]cs1 + [C]#N | 5.761
C-H: [CH2]C(=O)Oc1nc(C#N)cs1 + [H] (hydrogen atom) | 4.282
C-H: CC(=O)Oc1nc(C#N)[c]s1 + [H] (hydrogen atom) | 5.190